Distorted molecules: computed positions (bohr), displacements from the relaxed shape (bohr), forces (hartree/bohr, ±0.00018) and work on the way back, half of force times distance (hartree); atoms in the order of the SMILES, hydrogens last

# COP(=O)(OC)O[C@@H]1CCC[C@@H](Br)C1

30
positions, displacements, forces, work
C -3.646 -2.922 5.970 0.110 0.086 0.191 -0.0506 -0.0604 -0.0162 0.0069
O -2.232 -1.321 4.600 -0.205 -0.031 0.008 0.1057 0.0271 -0.0601 0.0115
P 0.217 -2.361 2.739 0.090 0.055 -0.148 -0.1026 -0.0558 0.0796 0.0120
O -0.560 -4.493 1.259 0.063 0.013 0.007 -0.0146 -0.0252 -0.0364 0.0008
O 2.171 -3.059 4.655 -0.098 -0.026 -0.195 0.0689 -0.0229 0.0551 0.0085
C 4.544 -4.684 3.997 0.176 -0.157 -0.015 -0.0495 0.1368 -0.0849 0.0145
O 1.150 -0.071 1.544 -0.035 -0.065 0.029 0.0090 0.1030 -0.0572 0.0043
C -0.336 1.044 -0.663 -0.185 0.119 0.020 0.0592 -0.0728 -0.0246 0.0101
C 1.192 -0.068 -2.938 0.125 0.035 0.125 -0.0770 -0.0036 -0.0386 0.0073
C -0.166 0.998 -5.576 -0.004 -0.056 -0.174 0.1455 0.0867 0.0946 0.0109
C 0.080 4.279 -5.224 0.114 0.349 0.102 -0.2096 -0.1363 -0.1015 0.0409
C -1.206 5.000 -2.964 -0.074 -0.012 -0.060 0.0241 0.0228 0.0407 0.0022
Br -4.723 4.658 -2.527 0.110 0.055 0.372 -0.0256 -0.0061 -0.0127 0.0039
C 0.042 3.707 -0.635 0.059 -0.076 -0.073 -0.0051 0.0839 0.0175 0.0040
H -4.436 -4.432 4.546 0.067 -0.106 0.154 0.0053 0.0223 0.0301 -0.0013
H -5.116 -1.552 6.432 0.147 0.311 -0.128 -0.0117 -0.0218 0.0220 0.0057
H -2.791 -4.095 7.544 0.012 -0.061 0.258 -0.0027 0.0255 -0.0125 0.0024
H 5.430 -3.179 2.436 -0.053 0.297 -0.204 -0.0102 -0.0546 0.0397 0.0119
H 3.666 -6.208 3.228 -0.030 0.070 0.054 -0.0063 -0.0531 -0.0208 0.0023
H 5.483 -4.674 5.630 -0.016 0.242 -0.045 0.0389 -0.0108 0.0587 0.0029
H -2.243 0.222 -0.683 -0.124 -0.089 -0.101 0.0052 0.0116 0.0058 0.0011
H 0.876 -2.096 -2.809 -0.023 0.059 0.259 0.0072 -0.0027 -0.0040 0.0007
H 3.128 0.384 -2.927 0.049 0.011 0.083 0.0224 0.0087 0.0054 -0.0008
H 0.688 0.364 -7.197 -0.088 0.001 -0.098 0.0252 -0.0122 -0.0364 -0.0007
H -1.902 0.588 -5.546 0.232 0.131 -0.029 -0.1400 -0.0327 0.0022 0.0184
H 1.748 4.604 -5.485 -0.201 0.079 -0.090 0.1942 0.0455 -0.0069 0.0174
H -0.790 4.794 -7.216 0.188 0.034 -0.260 0.0055 0.0044 0.0449 0.0052
H -0.950 7.013 -2.890 -0.054 -0.036 -0.059 0.0006 0.0111 0.0150 0.0007
H 2.145 4.305 -0.702 0.169 -0.020 -0.243 -0.0337 -0.0150 0.0090 0.0038
H -1.030 4.540 1.000 -0.084 0.074 -0.142 0.0222 -0.0036 -0.0077 0.0005

Sum of the work: 0.2081 hartree. Energy above the relaxed shape: 0.2072 hartree

# CC(=O)C/C=C\c1cccc(N)c1

26
positions, displacements, forces, work
C 6.843 -1.869 -1.834 0.012 0.040 -0.009 -0.0210 -0.0255 0.0044 0.0007
C 4.478 -0.370 -2.300 0.000 0.004 -0.026 0.0021 -0.0110 0.0088 0.0001
O 4.497 1.891 -2.146 0.006 -0.024 0.021 -0.0020 0.0228 -0.0016 0.0003
C 2.050 -1.802 -2.836 -0.018 0.027 0.011 0.0163 -0.0193 -0.0009 0.0004
C 1.330 -3.608 -0.778 -0.024 0.016 -0.014 0.0088 -0.0194 0.0048 0.0003
C -0.414 -3.305 1.021 0.009 -0.060 0.018 -0.0042 0.0387 -0.0099 0.0013
C -1.984 -0.978 1.361 0.043 0.026 -0.006 -0.0012 -0.0093 0.0014 0.0002
C -4.470 -1.326 2.126 0.054 0.021 -0.041 -0.0278 -0.0134 0.0054 0.0010
C -6.119 0.715 2.424 -0.027 -0.015 -0.067 0.0060 0.0114 0.0081 0.0004
C -5.228 3.191 2.079 -0.027 0.029 0.018 0.0108 -0.0310 -0.0070 0.0007
C -2.745 3.566 1.311 -0.042 0.030 0.003 0.0061 0.0167 -0.0032 -0.0001
N -1.757 6.037 0.984 -0.033 0.072 -0.025 0.0009 -0.0244 0.0080 0.0010
C -1.160 1.496 0.965 -0.030 0.052 -0.010 0.0310 -0.0056 -0.0037 0.0006
H 6.580 -2.986 -0.085 -0.030 0.005 -0.001 0.0013 0.0050 -0.0074 0.0000
H 7.076 -3.232 -3.356 -0.033 0.030 -0.004 0.0035 -0.0013 -0.0007 0.0001
H 8.448 -0.700 -1.641 -0.008 -0.029 0.021 0.0150 0.0137 0.0004 0.0003
H 0.588 -0.480 -3.182 0.013 -0.013 0.030 -0.0132 0.0133 -0.0047 0.0002
H 2.424 -2.918 -4.544 0.019 0.002 0.026 -0.0034 0.0020 0.0004 0.0000
H 2.277 -5.452 -0.726 -0.057 -0.033 0.010 -0.0004 0.0083 -0.0049 0.0002
H -0.792 -4.809 2.295 0.011 -0.011 0.009 -0.0027 -0.0111 0.0082 -0.0001
H -5.236 -3.247 2.458 -0.006 -0.012 -0.046 0.0089 0.0136 -0.0027 0.0000
H -8.052 0.462 3.111 -0.026 0.003 0.021 0.0074 -0.0026 -0.0055 0.0002
H -6.382 4.775 2.331 0.047 0.000 -0.010 -0.0189 0.0196 0.0052 0.0005
H -3.009 7.391 0.573 0.007 0.104 0.012 -0.0021 0.0015 -0.0039 0.0000
H -0.201 6.017 -0.106 -0.001 -0.040 0.019 -0.0007 0.0063 -0.0021 0.0001
H 0.868 1.802 0.480 0.053 0.038 0.033 -0.0207 0.0010 0.0032 0.0005

Sum of the work: 0.0087 hartree. Energy above the relaxed shape: 0.0086 hartree

# C/C(=C/F)C1CCC1

19
positions, displacements, forces, work
C 2.561 1.694 2.904 -0.100 0.095 -0.082 0.0339 -0.0324 -0.0363 0.0017
C 1.857 1.380 0.154 0.011 0.040 -0.129 -0.0712 -0.0405 0.0135 0.0021
C 3.463 1.704 -1.741 -0.042 -0.127 -0.204 -0.0341 -0.0035 0.1193 0.0112
F 3.162 1.747 -4.035 0.257 0.020 -0.024 -0.0264 -0.0074 -0.1219 0.0020
C -0.990 0.350 -0.146 -0.157 -0.225 0.021 0.0598 0.1527 -0.0022 0.0219
C -1.940 -1.801 1.286 -0.073 -0.060 -0.016 0.0339 -0.0170 0.0921 0.0015
C -3.496 -2.418 -0.902 0.038 -0.092 0.117 -0.0833 -0.0331 -0.0607 0.0036
C -1.729 -0.736 -2.563 -0.049 0.019 0.063 -0.0024 -0.0541 -0.0036 0.0006
H 4.480 2.253 3.030 -0.151 0.082 -0.106 0.0216 0.0124 0.0020 0.0012
H 2.530 -0.002 4.009 0.108 0.180 0.013 -0.0059 -0.0195 -0.0011 0.0021
H 1.498 2.925 3.939 -0.007 -0.082 -0.012 -0.0342 0.0406 0.0180 0.0017
H 5.166 2.120 -1.094 -0.285 -0.247 0.143 0.0859 0.0234 0.0147 0.0141
H -2.041 2.402 0.054 0.034 0.215 -0.150 0.0091 -0.0539 0.0072 0.0062
H -0.329 -3.209 1.613 0.062 -0.046 0.093 -0.0211 0.0161 -0.0074 0.0014
H -2.657 -1.303 3.286 0.120 0.115 0.168 0.0008 -0.0148 -0.0338 0.0036
H -5.422 -1.268 -0.842 -0.058 0.130 0.026 0.0345 -0.0322 0.0017 0.0031
H -3.835 -4.593 -1.526 -0.018 -0.294 -0.005 0.0044 0.0540 0.0176 0.0080
H -0.229 -1.818 -3.337 -0.066 0.113 0.029 0.0199 -0.0208 -0.0002 0.0018
H -2.301 0.201 -4.188 0.123 -0.211 -0.046 -0.0253 0.0299 -0.0190 0.0043

Sum of the work: 0.0920 hartree. Energy above the relaxed shape: 0.0931 hartree

# C=CCCC(=O)OCC#CC

23
positions, displacements, forces, work
C -1.310 -6.863 -1.285 0.008 -0.005 -0.031 -0.0060 0.0058 0.0159 0.0003
C 0.928 -6.044 -0.506 -0.035 0.049 0.004 0.0169 -0.0041 -0.0173 0.0004
C 1.638 -5.306 2.109 0.034 0.049 -0.035 -0.0324 -0.0128 0.0194 0.0012
C 2.116 -2.495 2.294 -0.015 0.030 -0.066 0.0034 -0.0015 0.0238 0.0008
C -0.319 -1.012 1.994 -0.078 -0.014 0.012 0.0833 0.0248 -0.0286 0.0036
O -2.298 -1.557 2.760 0.015 0.041 0.047 -0.0666 -0.0196 0.0234 0.0004
O 0.234 1.183 0.770 0.002 0.001 0.007 -0.0204 0.0006 -0.0066 0.0000
C -2.006 2.745 0.374 -0.047 -0.012 -0.060 0.0159 0.0189 0.0411 0.0017
C -1.188 5.076 -0.869 -0.005 0.021 -0.005 0.0091 0.0400 -0.0280 -0.0005
C -0.586 7.036 -1.993 0.005 0.058 -0.065 -0.0181 -0.0714 0.0434 0.0035
C 0.166 9.307 -3.204 0.018 0.005 0.010 0.0087 0.0218 -0.0113 -0.0001
H -1.696 -7.312 -3.204 -0.001 0.026 -0.003 -0.0003 -0.0030 -0.0116 0.0000
H -2.858 -6.981 0.043 0.004 0.027 -0.034 -0.0017 -0.0023 0.0004 0.0000
H 2.435 -5.884 -1.934 -0.032 0.047 -0.040 -0.0054 0.0003 0.0069 0.0000
H 0.051 -5.865 3.453 0.000 -0.018 0.050 0.0179 0.0093 -0.0166 0.0005
H 3.267 -6.351 2.756 -0.011 0.028 -0.018 0.0079 -0.0019 -0.0010 0.0001
H 2.813 -2.073 4.237 -0.020 -0.005 -0.008 -0.0040 -0.0001 -0.0122 -0.0001
H 3.592 -1.914 0.991 0.038 -0.004 -0.016 -0.0039 0.0046 -0.0025 0.0001
H -3.451 1.749 -0.605 -0.081 0.024 0.046 -0.0072 -0.0097 -0.0128 0.0001
H -2.797 3.166 2.319 -0.028 -0.012 0.041 0.0073 -0.0019 -0.0223 0.0005
H -0.008 10.931 -1.952 0.022 0.012 0.008 0.0005 -0.0002 0.0003 0.0000
H 2.110 9.232 -3.896 0.006 0.049 -0.058 -0.0018 -0.0016 0.0024 0.0001
H -1.037 9.627 -4.819 -0.006 -0.001 0.047 -0.0033 0.0040 -0.0065 0.0001

Sum of the work: 0.0130 hartree. Energy above the relaxed shape: 0.0129 hartree